# Bond lengths and angles, computed (isolated molecules, atoms numbered as in the SMILES, hydrogens last)

## O=C1N[C@@H](CF)[C@@H]1C1CC1

bond: length (Å)
O1=C2: 1.203
C2-N3: 1.366
N3-C4: 1.462
C4-C5: 1.500
C5-F6: 1.389
C4-C7: 1.555
C7-C8: 1.499
C8-C9: 1.502
C9-C10: 1.504
C7-C2: 1.544
C10-C8: 1.504
N3-H11: 1.006
C4-H12: 1.090
C5-H13: 1.090
C5-H14: 1.090
C7-H15: 1.092
C8-H16: 1.082
C9-H17: 1.079
C9-H18: 1.079
C10-H19: 1.079
C10-H20: 1.081

angle: value (degrees)
O1-C2-N3: 132.9
O1-C2-C7: 135.5
N3-C2-C7: 91.5
C2-N3-C4: 95.7
N3-C4-C5: 114.5
N3-C4-C7: 87.6
C5-C4-C7: 115.6
C4-C5-F6: 109.4
C4-C7-C8: 117.2
C4-C7-C2: 85.2
C8-C7-C2: 116.7
C7-C8-C9: 119.9
C7-C8-C10: 120.1
C9-C8-C10: 60.1

## C=C[C@@H](CC)c1ncc(N)cc1C(=O)O

bond: length (Å)
C1=C2: 1.332
C2-C3: 1.504
C3-C4: 1.533
C4-C5: 1.522
C3-C6: 1.515
C6:N7: 1.339
N7:C8: 1.326
C8:C9: 1.396
C9-N10: 1.394
C9:C11: 1.387
C11:C12: 1.396
C12-C13: 1.487
C13=O14: 1.205
C13-O15: 1.354
C12:C6: 1.404
C1-H16: 1.081
C1-H17: 1.082
C2-H18: 1.085
C3-H19: 1.087
C4-H20: 1.091
C4-H21: 1.090
C5-H22: 1.090
C5-H23: 1.091
C5-H24: 1.089
C8-H25: 1.085
N10-H26: 1.006
N10-H27: 1.006
C11-H28: 1.081
O15-H29: 0.965

angle: value (degrees)
C1-C2-C3: 124.1
C2-C3-C4: 110.8
C2-C3-C6: 108.7
C4-C3-C6: 111.1
C3-C4-C5: 112.7
C3-C6-N7: 114.8
C3-C6-C12: 124.9
N7-C6-C12: 120.2
C6-N7-C8: 120.0
N7-C8-C9: 123.9
C8-C9-N10: 121.2
C8-C9-C11: 116.7
N10-C9-C11: 122.1
C9-C11-C12: 119.9

## CO[C@@H]1C[C@H]1OC(F)(F)F

bond: length (Å)
C1-O2: 1.418
O2-C3: 1.384
C3-C4: 1.493
C4-C5: 1.494
C5-O6: 1.416
O6-C7: 1.342
C7-F8: 1.337
C7-F9: 1.338
C7-F10: 1.320
C5-C3: 1.498
C1-H11: 1.092
C1-H12: 1.085
C1-H13: 1.093
C3-H14: 1.085
C4-H15: 1.079
C4-H16: 1.079
C5-H17: 1.080

angle: value (degrees)
C1-O2-C3: 111.3
O2-C3-C4: 116.8
O2-C3-C5: 118.0
C4-C3-C5: 59.9
C3-C4-C5: 60.2
C4-C5-O6: 115.1
C4-C5-C3: 59.8
O6-C5-C3: 119.2
C5-O6-C7: 114.7
O6-C7-F8: 112.5
O6-C7-F9: 112.9
O6-C7-F10: 108.2
F8-C7-F9: 106.5
F8-C7-F10: 108.5

## O=[N+]([O-])c1cc2cccc(Cl)c2[nH]1

bond: length (Å)
O1=N2: 1.228
N2-O3: 1.221
N2-C4: 1.429
C4:C5: 1.366
C5:C6: 1.428
C6:C7: 1.405
C7:C8: 1.379
C8:C9: 1.410
C9:C10: 1.377
C10-Cl11: 1.726
C10:C12: 1.395
C12:N13: 1.364
N13:C4: 1.366
C12:C6: 1.414
C5-H14: 1.075
C7-H15: 1.080
C8-H16: 1.080
C9-H17: 1.080
N13-H18: 1.005

angle: value (degrees)
O1-N2-O3: 125.7
O1-N2-C4: 116.6
O3-N2-C4: 117.7
N2-C4-C5: 129.1
N2-C4-N13: 119.0
C5-C4-N13: 111.9
C4-C5-C6: 105.3
C5-C6-C7: 133.9
C5-C6-C12: 106.8
C7-C6-C12: 119.3
C6-C7-C8: 118.6
C7-C8-C9: 121.7
C8-C9-C10: 120.4
C9-C10-Cl11: 122.3